# Geometry and vibrations of C=CC[C@@H](C#N)C1CCC1, C9H13N, calculated (gas phase, Å, at the energy minimum)

Harmonic vibrations (cm^-1): 60, 68, 93, 110, 145, 168, 214, 301, 348, 392, 432, 555, 573, 641, 702, 774, 794, 822, 911, 939, 941, 944, 945, 976, 992, 1025, 1042, 1070, 1124, 1154, 1165, 1204, 1241, 1252, 1263, 1267, 1275, 1280, 1309, 1325, 1344, 1355, 1394, 1462, 1485, 1488, 1492, 1520, 1696, 2286, 3032, 3046, 3056, 3060, 3065, 3072, 3089, 3120, 3124, 3139, 3142, 3156, 3237
Zero-point energy: 525 kJ/mol
Entropy at 298.15 K (vibrations below 60 cm^-1 counted as 60): 425.6 J/(mol K)
Rotational constants (GHz): 2.448, 0.764, 0.657

23
C=CC[C@@H](C#N)C1CCC1
C -1.1096 -1.3332 -2.2377
C -1.4705 0.8891 -0.2950
H 0.2732 0.8918 -1.4100
C 0.9252 1.8288 1.3354
H 1.7679 2.4504 1.0420
N -2.5161 1.3167 -0.0456
H -0.7235 -1.7034 -0.1702
C -0.6423 -1.8515 -3.3718
H -2.1431 -1.0085 -2.1828
H 1.7427 0.0622 0.3674
C 0.3123 -0.1264 1.9943
H 0.6430 -1.1300 2.2520
C -0.1467 0.3210 -0.5776
C 1.0030 1.0732 2.6807
H 0.5061 1.5170 3.5389
H 0.7201 -1.5458 -1.1678
H 0.3845 -2.1840 -3.4557
C -0.2836 -1.1503 -1.0038
H 0.0056 2.4098 1.2674
H -1.2728 -1.9614 -4.2418
H 2.0327 0.8379 2.9442
H -0.7715 -0.0642 2.0990
C 0.7635 0.4611 0.6384